# Conformers (calculated, isolated molecules, atoms numbered as in the SMILES, hydrogens last, from a machine-learned potential, ±0.4 kJ/mol)

## ONc1ncnc(O[C@]23CCCS[C@H]2CC[C@@H]3C(F)F)n1

conformer	shape	energy above the lowest (kJ/mol)
1	H22-O1-N2-C3 11°; O1-N2-C3-N4 167°; N6-C7-O8-C9 -13°; C7-O8-C9-C10 -60°; C16-C17-C18-F19 65°; O8 on C9 axial; C17 on C9 equatorial; C15 on C14 axial; hydrogen bond O1-H···N21 1.98 Å	0.0
2	H22-O1-N2-C3 -14°; O1-N2-C3-N4 17°; N6-C7-O8-C9 -14°; C7-O8-C9-C10 -60°; C16-C17-C18-F19 -51°; O8 on C9 axial; C17 on C9 equatorial; C15 on C14 axial; hydrogen bond O1-H···N4 1.99 Å	3.5
3	H22-O1-N2-C3 -10°; O1-N2-C3-N4 -167°; N6-C7-O8-C9 -1°; C7-O8-C9-C10 -62°; C16-C17-C18-F19 174°; O8 on C9 axial; C17 on C9 equatorial; C15 on C14 axial; hydrogen bond O1-H···N21 1.97 Å	8.1
4	H22-O1-N2-C3 -7°; O1-N2-C3-N4 -167°; N6-C7-O8-C9 -178°; C7-O8-C9-C10 66°; C16-C17-C18-F19 175°; hydrogen bond O1-H···N21 2.06 Å	9.3
5	H22-O1-N2-C3 13°; O1-N2-C3-N4 166°; N6-C7-O8-C9 -3°; C7-O8-C9-C10 -61°; C16-C17-C18-F19 -179°; O8 on C9 axial; C17 on C9 equatorial; C15 on C14 axial; hydrogen bond O1-H···N21 1.97 Å	11.1

## ONc1ncnc(O[C@]23CCCS[C@@H]2CC[C@H]3C(F)F)n1

conformer	shape	energy above the lowest (kJ/mol)
1	H22-O1-N2-C3 10°; O1-N2-C3-N4 167°; N6-C7-O8-C9 -1°; C7-O8-C9-C10 -64°; C16-C17-C18-F19 -60°; O8 on C9 axial; C17 on C9 equatorial; C15 on C14 equatorial; hydrogen bond O1-H···N21 1.97 Å	0.0
2	H22-O1-N2-C3 -13°; O1-N2-C3-N4 17°; N6-C7-O8-C9 -3°; C7-O8-C9-C10 -63°; C16-C17-C18-F19 -60°; O8 on C9 axial; C17 on C9 equatorial; C15 on C14 equatorial; hydrogen bond O1-H···N4 1.98 Å	3.8
3	H22-O1-N2-C3 -11°; O1-N2-C3-N4 16°; N6-C7-O8-C9 177°; C7-O8-C9-C10 -62°; C16-C17-C18-F19 56°; O8 on C9 axial; C17 on C9 equatorial; C15 on C14 equatorial; hydrogen bond O1-H···N4 1.96 Å	4.6
4	H22-O1-N2-C3 -11°; O1-N2-C3-N4 -167°; N6-C7-O8-C9 -6°; C7-O8-C9-C10 -61°; C16-C17-C18-F19 -175°; O8 on C9 axial; C17 on C9 equatorial; C15 on C14 equatorial; hydrogen bond O1-H···N21 1.97 Å	6.2
5	H22-O1-N2-C3 16°; O1-N2-C3-N4 165°; N6-C7-O8-C9 176°; C7-O8-C9-C10 -63°; C16-C17-C18-F19 -174°; O8 on C9 axial; C17 on C9 equatorial; C15 on C14 equatorial; hydrogen bond O1-H···N21 2.02 Å	6.4

## C=CCCCC#N

conformer	shape	energy above the lowest (kJ/mol)
1	C1-C2-C3-C4 114°; C2-C3-C4-C5 -63°; C3-C4-C5-C6 -60°	0.0
2	C1-C2-C3-C4 -118°; C2-C3-C4-C5 64°; C3-C4-C5-C6 179°	2.6
3	C1-C2-C3-C4 -116°; C2-C3-C4-C5 -179°; C3-C4-C5-C6 62°	3.2
4	C1-C2-C3-C4 -119°; C2-C3-C4-C5 -178°; C3-C4-C5-C6 -62°	3.4
5	C1-C2-C3-C4 -117°; C2-C3-C4-C5 -179°; C3-C4-C5-C6 180°	4.5